**Conformers of NN[C@H]1CCC[C@@H](CC(=O)c2cnccc2S(N)(=O)=O)C1, computed (isolated molecules, atoms numbered as in the SMILES, hydrogens last, ±0.4 kJ/mol)**

| conformer | shape | ΔE (kJ/mol) |
| --- | --- | --- |
| 1 | H22-N1-N2-C3 -89°; N1-N2-C3-C4 61°; C6-C7-C8-C9 -64°; C7-C8-C9-O10 119°; C8-C9-C11-C12 -38°; N2 on C3 equatorial; C8 on C7 equatorial; hydrogen bond N18-H···O10 1.98 Å | 0.00 |
| 2 | H22-N1-N2-C3 161°; N1-N2-C3-C4 171°; C6-C7-C8-C9 -74°; C7-C8-C9-O10 97°; C8-C9-C11-C12 -50°; N2 on C3 axial; C8 on C7 axial; hydrogen bond N18-H···O10 1.98 Å | 5.11 |
| 3 | H22-N1-N2-C3 86°; N1-N2-C3-C4 -67°; C6-C7-C8-C9 -72°; C7-C8-C9-O10 -15°; C8-C9-C11-C12 -59°; N2 on C3 equatorial; C8 on C7 equatorial; hydrogen bond N18-H···O10 2.14 Å | 9.87 |
| 4 | H22-N1-N2-C3 86°; N1-N2-C3-C4 62°; C6-C7-C8-C9 64°; C7-C8-C9-O10 -2°; C8-C9-C11-C12 -61°; N2 on C3 equatorial; C8 on C7 equatorial; hydrogen bond N18-H···O10 2.16 Å | 11.91 |
| 5 | H22-N1-N2-C3 86°; N1-N2-C3-C4 168°; C6-C7-C8-C9 77°; C7-C8-C9-O10 177°; C8-C9-C11-C12 -76°; N2 on C3 equatorial; C8 on C7 equatorial; hydrogen bond N18-H···O10 2.20 Å | 25.92 |